# Binding of pairs of molecules, computed (gas phase, best geometry found, against the relaxed molecules far apart, machine-learned potential, ±0.4 kJ/mol)

| pair | interaction energy (kJ/mol) | closest contact |
| --- | --- | --- |
| CSCC(=N)O with dimethyl ether (COC) | -26 | H···O 1.74 Å |
| C=C[C@@H](N)O with acetic acid (CC(=O)O) | -45 | O···H 1.75 Å |
| C[C@@H](Br)CCN with hydrogen fluoride (F) | -48 | N···H 1.66 Å |